Calculated positions (Å), a relaxed molecule. Atoms in the order of the SMILES, hydrogens last

COC(=O)C(=N)CP(C)C

atom x y z
C1 -0.264 1.734 2.743
O2 0.016 1.471 1.361
C3 -1.040 1.062 0.655
O4 -2.150 0.944 1.107
C5 -0.703 0.769 -0.796
N6 -1.656 0.502 -1.598
C7 0.720 0.756 -1.233
P8 1.570 -0.900 -1.090
C9 0.958 -1.516 0.531
C10 0.505 -1.903 -2.193
H11 0.680 2.039 3.179
H12 -0.642 0.836 3.223
H13 -1.005 2.525 2.830
H14 -2.537 0.528 -1.080
H15 1.312 1.473 -0.671
H16 0.767 1.014 -2.291
H17 -0.131 -1.554 0.596
H18 1.348 -0.899 1.339
H19 1.341 -2.527 0.664
H20 0.696 -1.634 -3.231
H21 -0.556 -1.768 -1.986
H22 0.771 -2.952 -2.061

Bonds of each atom but hydrogen, with their lengths:
C1: O2 1.434, H11 1.084, H12 1.086, H13 1.087
O2: C1 1.434, C3 1.334
C3: O2 1.334, O4 1.204, C5 1.518
O4: C3 1.204
C5: C3 1.518, N6 1.274, C7 1.489
N6: C5 1.274, H14 1.022
C7: C5 1.489, P8 1.867, H15 1.086, H16 1.090
P8: C7 1.867, C9 1.839, C10 1.832
C9: P8 1.839, H17 1.092, H18 1.089, H19 1.089
C10: P8 1.832, H20 1.089, H21 1.089, H22 1.090

Double bonds: C3=O4, C5=N6